Calculated isomers (isolated molecules, 298.15 K, ±1.7 kJ/mol)

**C4H8F3NS**

isomer,relative enthalpy (kJ/mol)
CS[C@@H](N)CC(F)(F)F,11.9
N[C@@H](CS)CC(F)(F)F,0.0

**C12H13NO**

isomer,relative enthalpy (kJ/mol)
C#C/C(Cc1ccc(OC)cc1)=N\C,253.7
C=C[C@@H](C#N)C[C@H](C=C)c1ccco1,197.8
C#CCC/C(O)=C/c1ccc(N)cc1,179.7
CC#CCC(=N)OCc1ccccc1,170.7
Nc1ccc(/C=C(/C=O)C2CC2)cc1,121.0
CC(=O)NC#CCCc1ccccc1,117.7
C=Cc1cc(C(C)=O)nc(C2CC2)c1,104.0
C=C/C=C(\CN)C(=O)c1ccccc1,100.1
OCc1ccc2c(C3CC3)c[nH]c2c1,76.6
N#Cc1ccc(C/C=C/CCO)cc1,75.4
OCc1cc2cccc(C3CC3)c2[nH]1,63.2
CC(=O)C[C@@H](C#N)Cc1ccccc1,0.0

**C5H7ClOS**

isomer,relative enthalpy (kJ/mol)
C=C[C@@H](S)O/C=C\Cl,105.3
CS[C@@H](C=O)/C=C\Cl,26.9
O=C[C@@H](/C=C\S)CCl,19.4
CS/C=C/C(=O)CCl,1.0
O=C(/C=C/CCl)CS,0.0